# Calculated isomers of C14H24N4O3 (gas phase, 298.15 K, ±1.3 kJ/mol)

{"isomer": "OC[C@]1(NO)CC[C@H]2NCCC[C@]2(CNc2ccon2)C1", "enthalpy_above_the_lowest_of_these_kj_per_mol": 9.6}
{"isomer": "OC[C@]1(NO)CC[C@@H]2NCCC[C@@]2(CNc2ccon2)C1", "enthalpy_above_the_lowest_of_these_kj_per_mol": 0.0}
{"isomer": "OC[C@]1(NO)CC[C@H]2NCCC[C@@]2(CNc2ccon2)C1", "enthalpy_above_the_lowest_of_these_kj_per_mol": 0.2}
{"isomer": "OC[C@]1(NO)CC[C@@H]2NCCC[C@]2(CNc2ccon2)C1", "enthalpy_above_the_lowest_of_these_kj_per_mol": 19.1}